Calculated conformers of C[C@@H](Cl)OCOC(=O)c1cnsc1OCC1([C@@H](CO)N(C)C)CC1 (isolated molecules, atoms numbered as in the SMILES, hydrogens last, ±0.1 kcal/mol)

conformer  shape                                                                                                                      ΔE (kcal/mol)
1          C1-C2-O4-C5 148°; C2-O4-C5-O6 63°; O4-C5-O6-C7 78°; C5-O6-C7-O8 12°; O6-C7-C9-C10 -176°                                    0.00
2          C1-C2-O4-C5 173°; C2-O4-C5-O6 -65°; O4-C5-O6-C7 -176°; C5-O6-C7-O8 1°; O6-C7-C9-C10 -176°                                  1.42
3          C1-C2-O4-C5 171°; C2-O4-C5-O6 -66°; O4-C5-O6-C7 -85°; C5-O6-C7-O8 -3°; O6-C7-C9-C10 6°                                     2.35
4          C1-C2-O4-C5 166°; C2-O4-C5-O6 -123°; O4-C5-O6-C7 74°; C5-O6-C7-O8 2°; O6-C7-C9-C10 -18°; hydrogen bond O19-H···N20 2.06 Å  3.77
5          C1-C2-O4-C5 -50°; C2-O4-C5-O6 -88°; O4-C5-O6-C7 109°; C5-O6-C7-O8 10°; O6-C7-C9-C10 -5°; hydrogen bond O19-H···O8 2.10 Å   6.29